**Geometry (computed, isolated molecules, Å, at the energy minimum)**

24
C6H14BrNOSi
H -2.037 2.765 -0.201
H -0.027 -1.296 -2.001
H 2.192 -2.281 3.068
C -2.062 2.021 -0.998
H -1.954 2.548 -1.948
Br 1.910 -3.600 0.983
H -3.048 1.553 -0.990
N 0.044 -1.139 1.118
H -0.646 -0.084 -3.115
H -0.014 -2.027 0.650
H -1.955 -0.584 0.930
H -1.768 -1.034 -2.143
C 0.972 1.557 -0.769
H -0.900 0.600 1.692
H 1.159 2.089 -1.704
Si -0.708 0.755 -0.783
C -0.969 -0.118 0.875
C -0.798 -0.534 -2.133
C 1.132 -0.884 1.859
H 1.760 0.813 -0.646
O 1.347 0.174 2.431
C 2.170 -1.979 2.026
H 3.137 -1.581 1.744
H 1.062 2.266 0.054

Structure: C[Si](C)(C)CNC(=O)CBr

25
C7H14N2OSi
C 2.133 -2.760 1.381
H 0.199 2.297 1.901
C 1.555 -3.061 0.076
N 1.318 -0.635 -0.162
C -2.058 -0.123 -0.371
H 2.287 -3.581 -0.539
H -3.034 0.200 -0.007
C 1.078 -1.838 -0.712
N 2.577 -2.445 2.401
Si -0.781 1.207 -0.105
H 1.655 1.352 -0.683
H 0.776 0.390 -1.865
C -1.248 2.777 -0.999
H -1.791 -1.037 0.161
C 0.872 0.600 -0.800
H -2.151 -0.374 -1.428
H -2.197 3.164 -0.628
O 0.525 -2.009 -1.784
H -1.356 2.603 -2.070
H 1.738 -0.592 0.751
C -0.558 1.532 1.721
H -1.490 1.877 2.171
H 0.701 -3.724 0.196
H -0.495 3.554 -0.858
H -0.255 0.628 2.252

Structure: C[Si](C)(C)CNC(=O)CC#N

29
C8H17NO2Si
C 0.208 -1.434 2.528
Si -0.721 0.731 -1.615
C -1.648 0.738 0.032
H 1.394 1.789 -2.348
H -2.520 0.085 -0.024
H 0.308 -1.083 -2.950
H 1.817 -1.893 1.092
O -1.703 -1.854 1.124
H 0.118 -0.809 3.417
H 0.431 -1.423 -1.224
C 0.805 1.793 -1.429
H 2.525 -0.511 3.785
N -0.812 0.235 1.116
O 2.037 0.086 1.802
C -0.226 -1.026 -2.000
H 0.037 -2.472 2.806
H 1.447 1.422 -0.627
C -1.842 1.415 -2.942
H 0.000 0.763 1.392
H 0.548 2.829 -1.205
H -2.149 2.437 -2.712
H -1.098 -1.677 -2.054
C 1.585 -1.271 1.950
C -0.870 -1.055 1.522
H -2.743 0.810 -3.047
H -1.338 1.431 -3.910
H 3.713 -1.028 2.482
C 2.699 -0.765 2.747
H -2.006 1.737 0.291

Structure: C[Si](C)(C)CNC(=O)C[C@@H]1CO1